Bonds broken and formed (computed, isolated molecules, 298.15 K, bond dissociation enthalpies in kcal/mol, from a machine-learned potential, ±0.5 kcal/mol)

CN(C)CCCCCC1CC1 + Br -> BrCCCC1CC1 + CCN(C)C: ΔH 2.9 kcal/mol
  broken: C-C in CN(C)CCCCCC1CC1 88.6, Br-H in Br 87.2
  formed: C-Br in BrCCCC1CC1 71.8, C-H in CCN(C)C 101.1